## Proton affinities, calculated (isolated molecules, 298.15 K, ±0.02 eV)

### CC(=O)CC1=CC(c2ccncc2)C1

ion formed: atom, proton affinity (eV)
CC(=O)CC1=CC(c2cc[nH+]cc2)C1: N, 10.177
CC(=[OH+])CC1=CC(c2ccncc2)C1: O, 8.691

### CCc1cc(C#N)c(NC(C)=O)o1

CCc1cc(C#[NH+])c(NC(C)=O)o1: N, 9.121
CCc1cc(C#N)c(NC(C)=[OH+])o1: O, 9.005